# Bond lengths and angles, computed (gas phase, atoms numbered as in the SMILES, hydrogens last)

## O=[N+]([O-])c1ccc(CC[C@@H](Cl)C(F)(F)F)cc1

bond,length (Å)
O1=N2,1.222
N2-O3,1.222
N2-C4,1.468
C4:C5,1.387
C5:C6,1.387
C6:C7,1.397
C7-C8,1.504
C8-C9,1.531
C9-C10,1.519
C10-Cl11,1.779
C10-C12,1.519
C12-F13,1.332
C12-F14,1.329
C12-F15,1.340
C7:C16,1.395
C16:C17,1.390
C17:C4,1.385
C5-H18,1.078
C6-H19,1.082
C8-H20,1.089
C8-H21,1.090
C9-H22,1.090
C9-H23,1.092
C10-H24,1.089
C16-H25,1.082
C17-H26,1.078

angle,value (degrees)
O1-N2-O3,124.9
O1-N2-C4,117.6
O3-N2-C4,117.6
N2-C4-C5,118.8
N2-C4-C17,118.9
C5-C4-C17,122.3
C4-C5-C6,118.4
C5-C6-C7,121.1
C6-C7-C8,120.3
C6-C7-C16,118.9
C8-C7-C16,120.8
C7-C8-C9,112.4
C8-C9-C10,113.0
C9-C10-Cl11,111.3

## O=[N+]([O-])c1ccc(CC[C@@H](Cl)CCO)cc1

bond,length (Å)
O1=N2,1.222
N2-O3,1.222
N2-C4,1.467
C4:C5,1.386
C5:C6,1.388
C6:C7,1.396
C7-C8,1.502
C8-C9,1.528
C9-C10,1.516
C10-Cl11,1.805
C10-C12,1.518
C12-C13,1.512
C13-O14,1.423
C7:C15,1.396
C15:C16,1.388
C16:C4,1.386
C5-H17,1.078
C6-H18,1.082
C8-H19,1.092
C8-H20,1.089
C9-H21,1.092
C9-H22,1.094
C10-H23,1.088
C12-H24,1.093
C12-H25,1.091
C13-H26,1.092
C13-H27,1.093
O14-H28,0.958
C15-H29,1.082
C16-H30,1.078

angle,value (degrees)
O1-N2-O3,124.7
O1-N2-C4,117.6
O3-N2-C4,117.7
N2-C4-C5,118.9
N2-C4-C16,118.9
C5-C4-C16,122.2
C4-C5-C6,118.4
C5-C6-C7,121.1
C6-C7-C8,120.5
C6-C7-C15,118.8
C8-C7-C15,120.6
C7-C8-C9,111.2
C8-C9-C10,113.8
C9-C10-Cl11,109.6

## OB(O)[C@@H](Cl)CCC(F)(F)F

bond,length (Å)
O1-B2,1.353
B2-O3,1.358
B2-C4,1.590
C4-Cl5,1.807
C4-C6,1.522
C6-C7,1.521
C7-C8,1.502
C8-F9,1.340
C8-F10,1.338
C8-F11,1.340
O1-H12,0.962
O3-H13,0.960
C4-H14,1.091
C6-H15,1.091
C6-H16,1.091
C7-H17,1.089
C7-H18,1.090

angle,value (degrees)
O1-B2-O3,120.2
O1-B2-C4,124.0
O3-B2-C4,115.8
B2-C4-Cl5,110.1
B2-C4-C6,112.9
Cl5-C4-C6,110.5
C4-C6-C7,112.9
C6-C7-C8,112.2
C7-C8-F9,111.9
C7-C8-F10,111.5
C7-C8-F11,112.0
F9-C8-F10,107.2
F9-C8-F11,107.0
F10-C8-F11,107.1

## OB(O)[C@@H](Cl)CCCl

bond,length (Å)
O1-B2,1.360
B2-O3,1.354
B2-C4,1.593
C4-Cl5,1.805
C4-C6,1.524
C6-C7,1.513
C7-Cl8,1.789
O1-H9,0.959
O3-H10,0.961
C4-H11,1.090
C6-H12,1.091
C6-H13,1.092
C7-H14,1.085
C7-H15,1.085

angle,value (degrees)
O1-B2-O3,120.2
O1-B2-C4,115.2
O3-B2-C4,124.3
B2-C4-Cl5,110.9
B2-C4-C6,115.6
Cl5-C4-C6,110.5
C4-C6-C7,115.2
C6-C7-Cl8,111.8

## OB(O)CC[C@@H](Cl)C1CC1

bond,length (Å)
O1-B2,1.370
B2-O3,1.361
B2-C4,1.573
C4-C5,1.523
C5-C6,1.517
C6-Cl7,1.810
C6-C8,1.495
C8-C9,1.496
C9-C10,1.504
C10-C8,1.504
O1-H11,0.957
O3-H12,0.960
C4-H13,1.094
C4-H14,1.097
C5-H15,1.092
C5-H16,1.091
C6-H17,1.091
C8-H18,1.082
C9-H19,1.080
C9-H20,1.079
C10-H21,1.081
C10-H22,1.079

angle,value (degrees)
O1-B2-O3,117.3
O1-B2-C4,123.0
O3-B2-C4,119.7
B2-C4-C5,114.6
C4-C5-C6,114.3
C5-C6-Cl7,109.9
C5-C6-C8,113.0
Cl7-C6-C8,109.1
C6-C8-C9,119.3
C6-C8-C10,117.7
C9-C8-C10,60.2
C8-C9-C10,60.2
C9-C10-C8,59.7

## O[C@@H](Cl)CCF

bond,length (Å)
O1-C2,1.375
C2-Cl3,1.825
C2-C4,1.520
C4-C5,1.508
C5-F6,1.402
O1-H7,0.963
C2-H8,1.084
C4-H9,1.090
C4-H10,1.091
C5-H11,1.087
C5-H12,1.087

angle,value (degrees)
O1-C2-Cl3,111.2
O1-C2-C4,114.2
Cl3-C2-C4,108.9
C2-C4-C5,114.7
C4-C5-F6,109.7